## Torsional energies of COCB(C)C (calculated, isolated molecules, the rest relaxed at each angle, atoms numbered as in the SMILES, hydrogens last, machine-learned potential, ±0.1 kcal/mol)

| O2-C3-B4-C5 angle (degrees) | relative energy (kcal/mol) |
| --- | --- |
| -120 | 3.6 |
| -60 | 3.6 |
| 0 | 0.9 |
| 60 | 3.6 |
| 120 | 3.6 |
| 180 | 0.0 |